Relaxed molecules: calculated positions (nm); atoms in no particular order

26
C10H12Cl2O2
H -0.1802 -0.1711 -0.0083
C -0.0735 0.1258 0.1340
C 0.0315 -0.0884 0.2775
O -0.0963 0.1118 -0.1343
O -0.0288 -0.1106 -0.1377
Cl 0.0899 0.1391 -0.3846
H 0.1434 -0.0740 -0.3026
Cl -0.0343 0.0187 0.5164
H -0.0749 0.1292 -0.2266
H -0.1248 0.2086 0.3262
C 0.1731 0.0256 -0.2723
H 0.2062 -0.0128 -0.0683
C 0.1397 0.0510 -0.1268
C -0.0042 0.0183 -0.0855
H 0.0811 -0.1710 0.0863
H 0.0713 -0.1712 0.3343
H 0.2792 0.0401 -0.2904
C -0.0153 0.0194 0.0660
H -0.1147 0.2082 0.0778
C -0.0796 0.1263 0.2730
H 0.1606 0.1544 -0.0995
H -0.2346 -0.0929 -0.1583
C -0.0270 0.0190 0.3434
C -0.1602 -0.1595 -0.1149
H -0.1650 -0.2565 -0.1634
C 0.0372 -0.0873 0.1389

Bonds of each atom but hydrogen, with their lengths:
C2: C18 0.1390, H19 0.1079, C20 0.1391
C3: H16 0.1080, C23 0.1389, C26 0.1387
O4: H9 0.0963, C14 0.1400
O5: C14 0.1412, C24 0.1420
Cl6: C11 0.1800
Cl8: C23 0.1732
C11: Cl6 0.1800, H7 0.1083, C13 0.1514, H17 0.1086
C13: C11 0.1514, H12 0.1092, C14 0.1532, H21 0.1090
C14: O4 0.1400, O5 0.1412, C13 0.1532, C18 0.1519
C18: C2 0.1390, C14 0.1519, C26 0.1395
C20: C2 0.1391, H10 0.1079, C23 0.1387
C23: C3 0.1389, Cl8 0.1732, C20 0.1387
C24: H1 0.1091, O5 0.1420, H22 0.1089, H25 0.1086
C26: C3 0.1387, H15 0.1082, C18 0.1395

Aromatic bonds: C2:C18, C2:C20, C3:C23, C3:C26, C18:C26, C20:C23

SMILES: CO[C@](O)(CCCl)c1ccc(Cl)cc1

Atoms in the order of the SMILES: C24, O5, C14, O4, C13, C11, Cl6, C18, C26, C3, C23, Cl8, C20, C2

---

27
C11H13NO2
O 0.0701 -0.2713 0.0131
C -0.0268 -0.2481 -0.0573
C 0.0326 0.1446 -0.0885
H -0.0368 -0.0897 0.1475
C 0.1370 0.2283 -0.1258
H -0.0620 0.1493 -0.1410
H 0.3705 0.1254 0.0969
H -0.2705 0.2012 0.2075
C 0.1711 0.0475 0.0828
N -0.0982 -0.1335 -0.0452
C -0.0752 -0.3446 -0.1626
C -0.1894 0.0475 0.0845
H -0.1863 0.0715 0.2952
H 0.3400 0.2870 -0.0877
C -0.1846 0.1349 0.2064
H -0.1088 -0.4357 -0.1135
H 0.1848 -0.0254 0.1616
H 0.0086 -0.3703 -0.2269
H -0.1561 -0.3043 -0.2229
H 0.1233 0.2983 -0.2070
C 0.0492 0.0541 0.0163
C -0.0656 -0.0369 0.0563
O -0.2852 0.0433 0.0104
H -0.1842 -0.1188 -0.0957
H -0.0920 0.1920 0.2087
C 0.2757 0.1315 0.0455
C 0.2587 0.2220 -0.0587

Bonds of each atom but hydrogen, with their lengths:
O1: C2 0.1220
C2: O1 0.1220, N10 0.1356, C11 0.1508
C3: C5 0.1389, H6 0.1083, C21 0.1395
C5: C3 0.1389, H20 0.1081, C27 0.1391
C9: H17 0.1082, C21 0.1390, C26 0.1392
N10: C2 0.1356, C22 0.1439, H24 0.1008
C11: C2 0.1508, H16 0.1088, H18 0.1087, H19 0.1087
C12: C15 0.1501, C22 0.1525, O23 0.1212
C15: H8 0.1085, C12 0.1501, H13 0.1091, H25 0.1088
C21: C3 0.1395, C9 0.1390, C22 0.1519
C22: H4 0.1092, N10 0.1439, C12 0.1525, C21 0.1519
O23: C12 0.1212
C26: H7 0.1080, C9 0.1392, C27 0.1391
C27: C5 0.1391, H14 0.1081, C26 0.1391

Double bonds: O1=C2, C12=O23
Aromatic bonds: C3:C5, C3:C21, C5:C27, C9:C21, C9:C26, C26:C27

SMILES: CC(=O)N[C@H](C(C)=O)c1ccccc1

Atoms in the order of the SMILES: C11, C2, O1, N10, C22, C12, C15, O23, C21, C9, C26, C27, C5, C3

---

22
C8H12O2
C -0.0231 -0.0978 0.1209
H 0.2997 0.1794 -0.1628
C -0.2438 -0.0149 0.0562
C 0.2911 0.1723 -0.0545
H -0.0667 -0.2488 -0.0233
C 0.1579 0.1166 -0.0146
H 0.0845 0.0932 -0.2115
O -0.0582 0.0312 -0.0843
O -0.0060 -0.0923 0.2405
H 0.1386 0.1049 0.0912
H -0.2820 -0.0248 -0.1503
H -0.4261 -0.0569 -0.0383
H -0.2836 -0.0237 0.1566
C -0.3214 -0.0336 -0.0502
H -0.0769 0.1080 0.1066
C 0.0179 -0.2148 0.0363
H 0.3061 0.2718 -0.0128
H 0.3724 0.1093 -0.0183
H 0.0961 -0.1836 -0.0329
H 0.0544 -0.2946 0.1003
C -0.0973 0.0165 0.0503
C 0.0663 0.0826 -0.1055

Bonds of each atom but hydrogen, with their lengths:
C1: O9 0.1209, C16 0.1501, C21 0.1535
C3: H13 0.1084, C14 0.1330, C21 0.1499
C4: H2 0.1089, C6 0.1498, H17 0.1089, H18 0.1090
C6: C4 0.1498, H10 0.1082, C22 0.1335
O8: C21 0.1409, C22 0.1364
O9: C1 0.1209
C14: C3 0.1330, H11 0.1079, H12 0.1079
C16: C1 0.1501, H5 0.1089, H19 0.1090, H20 0.1086
C21: C1 0.1535, C3 0.1499, O8 0.1409, H15 0.1094
C22: C6 0.1335, H7 0.1081, O8 0.1364

Double bonds: C1=O9, C3=C14, C6=C22

SMILES: C=C[C@H](O/C=C/C)C(C)=O

Atoms in the order of the SMILES: C14, C3, C21, O8, C22, C6, C4, C1, C16, O9

---

19
C6H9NO2S
H -0.2889 0.3911 -0.0096
C 0.0012 -0.0304 -0.0440
O 0.2253 -0.3594 -0.2266
H -0.3975 0.2734 0.0698
C -0.3178 0.3457 0.0848
N 0.1014 -0.1089 -0.0285
C 0.2131 -0.2843 -0.1341
H -0.3526 0.4235 0.1523
C -0.1333 0.1506 0.0457
C -0.0290 0.0667 0.0582
O 0.1101 -0.1939 -0.1408
S -0.1760 0.2690 0.1651
H -0.1964 0.1465 -0.0424
H 0.2419 -0.2991 0.0769
H 0.3761 -0.3582 -0.0247
C 0.3008 -0.2812 -0.0126
H -0.0607 -0.0368 -0.1331
H 0.3469 -0.1835 -0.0016
H 0.0353 0.0691 0.1452

Bonds of each atom but hydrogen, with their lengths:
C2: N6 0.1282, C10 0.1442, H17 0.1087
O3: C7 0.1198
C5: H1 0.1087, H4 0.1086, H8 0.1087, S12 0.1801
N6: C2 0.1282, O11 0.1411
C7: O3 0.1198, O11 0.1372, C16 0.1499
C9: C10 0.1344, S12 0.1735, H13 0.1084
C10: C2 0.1442, C9 0.1344, H19 0.1082
O11: N6 0.1411, C7 0.1372
S12: C5 0.1801, C9 0.1735
C16: C7 0.1499, H14 0.1086, H15 0.1084, H18 0.1086

Double bonds: C2=N6, O3=C7, C9=C10

SMILES: CS/C=C/C=N/OC(C)=O

Atoms in the order of the SMILES: C5, S12, C9, C10, C2, N6, O11, C7, C16, O3